Calculated tautomers (isolated molecules, 298.15 K, machine-learned potential, ±0.03 eV):

tautomer A                     tautomer B                     ΔH (A to B) (eV)  ΔG (A to B) (eV)  B at equilibrium (%)
CN(C=CO)C(O)=Cc1ccccc1         CN(CC=O)C(=O)Cc1ccccc1         -1.127            -1.139            >99
CN(C=CO)C(=O)Cc1ccccc1         CN(CC=O)C(=O)Cc1ccccc1         -0.168            -0.198            >99
CN(CC=O)C(O)=Cc1ccccc1         CN(CC=O)C(=O)Cc1ccccc1         -0.893            -0.904            >99
CN(C)c1ccnc(C(=N)O)c1          CN(C)c1ccnc(C(N)=O)c1          -0.492            -0.518            >99
C=C(O)Oc1cc(CO)nc(C2CC2)c1     CC(=O)Oc1cc(CO)nc(C2CC2)c1     -1.076            -1.094            >99
C=C(O)NC1CC(=O)N(Cc2ccccc2)C1  CC(=O)NC1CC(=O)N(Cc2ccccc2)C1  -1.098            -1.135            >99
CC(O)=NC1CC(=O)N(Cc2ccccc2)C1  CC(=O)NC1CC(=O)N(Cc2ccccc2)C1  -0.555            -0.569            >99
C=C(O)NC1C=C(O)N(Cc2ccccc2)C1  CC(=O)NC1CC(=O)N(Cc2ccccc2)C1  -2.286            -2.347            >99
CC(O)=NC1C=C(O)N(Cc2ccccc2)C1  CC(=O)NC1CC(=O)N(Cc2ccccc2)C1  -1.695            -1.768            >99
CC(O)=NCCC(=O)O                CC(=O)NCCC(=O)O                -0.684            -0.729            >99
CC(O)=NCC=C(O)O                CC(=O)NCCC(=O)O                -1.554            -1.585            >99
C=C(O)NCC=C(O)O                CC(=O)NCCC(=O)O                -2.098            -2.149            >99
CC(=O)NCC=C(O)O                CC(=O)NCCC(=O)O                -0.830            -0.882            >99
CC(C)(C)C=C(O)Nc1cccc(C#N)c1   CC(C)(C)CC(=O)Nc1cccc(C#N)c1   -1.081            -1.077            >99
CC(C)(C)CC(O)=Nc1cccc(C#N)c1   CC(C)(C)CC(=O)Nc1cccc(C#N)c1   -0.439            -0.450            >99
N=CCCCc1ccccc1                 NC=CCCc1ccccc1                 0.014             0.028             25
[N-]=[N+]=NC(O)=CCCN           [N-]=[N+]=NC(=O)CCCN           -0.617            -0.650            >99